Calculated bond lengths and angles (isolated molecules, atoms numbered as in the SMILES, hydrogens last)

**COCNCOC(C)=O**

bond: length (Å)
C1-O2: 1.409
O2-C3: 1.421
C3-N4: 1.421
N4-C5: 1.418
C5-O6: 1.452
O6-C7: 1.341
C7-C8: 1.497
C7=O9: 1.208
C1-H10: 1.086
C1-H11: 1.095
C1-H12: 1.095
C3-H13: 1.096
C3-H14: 1.095
N4-H15: 1.010
C5-H16: 1.086
C5-H17: 1.086
C8-H18: 1.089
C8-H19: 1.087
C8-H20: 1.084

angle: value (degrees)
C1-O2-C3: 111.0
O2-C3-N4: 111.7
C3-N4-C5: 117.5
N4-C5-O6: 115.4
C5-O6-C7: 114.5
O6-C7-C8: 111.3
O6-C7-O9: 123.4
C8-C7-O9: 125.3

**c1cc2oncc2c(CCc2occ3c2CS3)n1**

bond: length (Å)
C1:C2: 1.384
C2:C3: 1.389
C3:O4: 1.342
O4:N5: 1.415
N5:C6: 1.299
C6:C7: 1.432
C7:C8: 1.402
C8-C9: 1.498
C9-C10: 1.541
C10-C11: 1.483
C11:O12: 1.376
O12:C13: 1.384
C13:C14: 1.350
C14:C15: 1.417
C15-C16: 1.506
C16-S17: 1.873
C8:N18: 1.329
N18:C1: 1.351
C7:C3: 1.386
C15:C11: 1.352
S17-C14: 1.768
C1-H19: 1.082
C2-H20: 1.078
C6-H21: 1.078
C9-H22: 1.091
C9-H23: 1.088
C10-H24: 1.090
C10-H25: 1.090
C13-H26: 1.073
C16-H27: 1.087
C16-H28: 1.086

angle: value (degrees)
C2-C1-N18: 125.5
C1-C2-C3: 114.4
C2-C3-O4: 127.9
C2-C3-C7: 121.5
O4-C3-C7: 110.5
C3-O4-N5: 107.8
O4-N5-C6: 107.0
N5-C6-C7: 111.7
C6-C7-C8: 137.6
C6-C7-C3: 103.0
C8-C7-C3: 119.4
C7-C8-C9: 122.2
C7-C8-N18: 120.1
C9-C8-N18: 117.6

**CC(C)(C)[C@@H](O)CCc1ccccc1**

bond: length (Å)
C1-C2: 1.530
C2-C3: 1.528
C2-C4: 1.526
C2-C5: 1.543
C5-O6: 1.428
C5-C7: 1.518
C7-C8: 1.533
C8-C9: 1.504
C9:C10: 1.396
C10:C11: 1.390
C11:C12: 1.392
C12:C13: 1.390
C13:C14: 1.392
C14:C9: 1.394
C1-H15: 1.090
C1-H16: 1.093
C1-H17: 1.091
C3-H18: 1.092
C3-H19: 1.091
C3-H20: 1.089
C4-H21: 1.090
C4-H22: 1.091
C4-H23: 1.090
C5-H24: 1.098
O6-H25: 0.958
C7-H26: 1.091
C7-H27: 1.091
C8-H28: 1.092
C8-H29: 1.089
C10-H30: 1.083
C11-H31: 1.081
C12-H32: 1.081
C13-H33: 1.081
C14-H34: 1.083

angle: value (degrees)
C1-C2-C3: 108.2
C1-C2-C4: 109.1
C1-C2-C5: 108.6
C3-C2-C4: 110.1
C3-C2-C5: 109.4
C4-C2-C5: 111.5
C2-C5-O6: 112.0
C2-C5-C7: 114.8
O6-C5-C7: 105.5
C5-C7-C8: 112.8
C7-C8-C9: 112.7
C8-C9-C10: 120.6
C8-C9-C14: 121.0
C10-C9-C14: 118.4

**[N-]=[N+]=NC(=O)c1ccc(Br)cc1**

bond: length (Å)
N1=N2: 1.122
N2=N3: 1.250
N3-C4: 1.424
C4=O5: 1.208
C4-C6: 1.481
C6:C7: 1.394
C7:C8: 1.389
C8:C9: 1.389
C9-Br10: 1.885
C9:C11: 1.391
C11:C12: 1.386
C12:C6: 1.395
C7-H13: 1.080
C8-H14: 1.079
C11-H15: 1.079
C12-H16: 1.080

angle: value (degrees)
N1-N2-N3: 175.2
N2-N3-C4: 111.5
N3-C4-O5: 123.2
N3-C4-C6: 112.5
O5-C4-C6: 124.3
C4-C6-C7: 122.2
C4-C6-C12: 117.7
C7-C6-C12: 120.1
C6-C7-C8: 120.1
C7-C8-C9: 119.1
C8-C9-Br10: 119.2
C8-C9-C11: 121.6
Br10-C9-C11: 119.2
C9-C11-C12: 118.9

**C=C(/C=C/c1ccc(OC)cc1)N(C)C**

bond: length (Å)
C1=C2: 1.348
C2-C3: 1.467
C3=C4: 1.342
C4-C5: 1.463
C5:C6: 1.393
C6:C7: 1.394
C7:C8: 1.390
C8-O9: 1.359
O9-C10: 1.414
C8:C11: 1.399
C11:C12: 1.380
C2-N13: 1.408
N13-C14: 1.448
N13-C15: 1.459
C12:C5: 1.404
C1-H16: 1.080
C1-H17: 1.078
C3-H18: 1.083
C4-H19: 1.085
C6-H20: 1.082
C7-H21: 1.079
C10-H22: 1.091
C10-H23: 1.091
C10-H24: 1.085
C11-H25: 1.081
C12-H26: 1.081
C14-H27: 1.099
C14-H28: 1.087
C14-H29: 1.089
C15-H30: 1.098
C15-H31: 1.089
C15-H32: 1.085

angle: value (degrees)
C1-C2-C3: 119.2
C1-C2-N13: 123.8
C3-C2-N13: 116.9
C2-C3-C4: 124.6
C3-C4-C5: 125.9
C4-C5-C6: 119.4
C4-C5-C12: 123.1
C6-C5-C12: 117.5
C5-C6-C7: 122.0
C6-C7-C8: 119.3
C7-C8-O9: 124.6
C7-C8-C11: 119.6
O9-C8-C11: 115.7
C8-O9-C10: 116.8

**C=C(/C=C\c1ccc(OC)cc1)N(C)C**

bond: length (Å)
C1=C2: 1.350
C2-C3: 1.479
C3=C4: 1.345
C4-C5: 1.469
C5:C6: 1.403
C6:C7: 1.381
C7:C8: 1.398
C8-O9: 1.360
O9-C10: 1.413
C8:C11: 1.391
C11:C12: 1.394
C2-N13: 1.393
N13-C14: 1.443
N13-C15: 1.452
C12:C5: 1.392
C1-H16: 1.079
C1-H17: 1.078
C3-H18: 1.083
C4-H19: 1.085
C6-H20: 1.080
C7-H21: 1.081
C10-H22: 1.091
C10-H23: 1.085
C10-H24: 1.091
C11-H25: 1.079
C12-H26: 1.083
C14-H27: 1.088
C14-H28: 1.099
C14-H29: 1.089
C15-H30: 1.098
C15-H31: 1.089
C15-H32: 1.084

angle: value (degrees)
C1-C2-C3: 118.0
C1-C2-N13: 123.6
C3-C2-N13: 118.3
C2-C3-C4: 129.6
C3-C4-C5: 129.2
C4-C5-C6: 122.7
C4-C5-C12: 119.5
C6-C5-C12: 117.8
C5-C6-C7: 121.0
C6-C7-C8: 120.3
C7-C8-O9: 115.7
C7-C8-C11: 119.8
O9-C8-C11: 124.5
C8-O9-C10: 116.9